# Heats of reaction (computed, isolated molecules, 298.15 K, from a machine-learned potential, ±2 kJ/mol)

{"reaction": "N=C(CBr)C(F)F + Cl = N=C(CCl)C(F)F + Br", "type": "exchange of bromine for chlorine", "heat_of_reaction_kj_per_mol": 8.7, "delta_g_kj_per_mol": 8.5, "log10_k": -1.5}
{"reaction": "N=C(CC=O)C(F)F + CN = CN=CCC(=N)C(F)F + O", "type": "imine formation with methylamine", "heat_of_reaction_kj_per_mol": -24.8, "delta_g_kj_per_mol": -18.8, "log10_k": 3.3}
{"reaction": "N=C(CCN)C1CO1 + ClCl = N=C(C(Cl)CN)C1CO1 + Cl", "type": "chlorination of a saturated carbon", "heat_of_reaction_kj_per_mol": -119.7, "delta_g_kj_per_mol": -117.3, "log10_k": 20.5}
{"reaction": "N=C(CCO)C1CO1 = C=CC(=N)C1CO1 + O", "type": "loss of water", "heat_of_reaction_kj_per_mol": 43.5, "delta_g_kj_per_mol": -4.2, "log10_k": 0.7}
{"reaction": "N=C(CCl)C(=O)O + O = N=C(CO)C(=O)O + Cl", "type": "exchange of chlorine for hydroxyl", "heat_of_reaction_kj_per_mol": 17.3, "delta_g_kj_per_mol": 18.9, "log10_k": -3.3}
{"reaction": "N=C(CF)B(O)O + C = CC(=N)B(O)O + CF", "type": "exchange of groups with methane", "heat_of_reaction_kj_per_mol": 7.0, "delta_g_kj_per_mol": 1.6, "log10_k": -0.3}
{"reaction": "N=C(CF)CC1CCC1 + ClCl = N=C(CC1CCC1)C(F)Cl + Cl", "type": "chlorination of a saturated carbon", "heat_of_reaction_kj_per_mol": -122.5, "delta_g_kj_per_mol": -118.9, "log10_k": 20.8}
{"reaction": "N=C(CF)c1cccs1 + ClCl = N=C(c1cccs1)C(F)Cl + Cl", "type": "chlorination of a saturated carbon", "heat_of_reaction_kj_per_mol": -127.6, "delta_g_kj_per_mol": -124.0, "log10_k": 21.7}
{"reaction": "N=C(CN)C1CCC1 + C = CC(=N)C1CCC1 + CN", "type": "exchange of groups with methane", "heat_of_reaction_kj_per_mol": 20.5, "delta_g_kj_per_mol": 12.3, "log10_k": -2.1}
{"reaction": "N=C(CN)CO = N=C(C=O)CN + [H][H]", "type": "loss of hydrogen from the alcohol", "heat_of_reaction_kj_per_mol": 84.0, "delta_g_kj_per_mol": 46.7, "log10_k": -8.2}
{"reaction": "N=C(CO)CC(N)=O + C = CCO + N=CCC(N)=O", "type": "exchange of groups with methane", "heat_of_reaction_kj_per_mol": 34.9, "delta_g_kj_per_mol": 23.9, "log10_k": -4.2}
{"reaction": "N=C(CO)CCCl = C=CC(=N)CO + Cl", "type": "loss of hydrogen chloride", "heat_of_reaction_kj_per_mol": 49.2, "delta_g_kj_per_mol": 7.6, "log10_k": -1.3}